**Calculated bond strengths (gas phase, 298.15 K, machine-learned potential, ±0.02 eV)**

CC(=O)NCBr

bond: radicals formed | bond dissociation enthalpy (eV)
- C-Br: [CH2]NC(C)=O + bromine atom ([Br]) | 2.798
- C-C: methyl radical ([CH3]) + O=[C]NCBr | 3.898
- C-N: CC([NH])=O + [CH2]Br | 4.144
- C-H: CC(=O)N[CH]Br + hydrogen atom ([H]) | 4.158
- C-N: acetyl radical (C[C]=O) + [NH]CBr | 4.166
- C-H: [CH2]C(=O)NCBr + hydrogen atom ([H]) | 4.260
- N-H: CC(=O)[N]CBr + hydrogen atom ([H]) | 4.692

CC(=O)NCC(F)(F)F

- C-C: methyl radical ([CH3]) + O=[C]NCC(F)(F)F | 3.891
- C-C: [CH2]NC(C)=O + F[C](F)F | 4.028
- C-H: CC(=O)N[CH]C(F)(F)F + hydrogen atom ([H]) | 4.107
- C-N: CC([NH])=O + [CH2]C(F)(F)F | 4.195
- C-N: acetyl radical (C[C]=O) + [NH]CC(F)(F)F | 4.207
- C-H: [CH2]C(=O)NCC(F)(F)F + hydrogen atom ([H]) | 4.280
- N-H: CC(=O)[N]CC(F)(F)F + hydrogen atom ([H]) | 4.718
- C-F: CC(=O)NC[C](F)F + fluorine atom ([F]) | 5.548

CC(=O)NCC1CC1

- C-C: methyl radical ([CH3]) + O=[C]NCC1CC1 | 3.818
- C-C: [CH2]NC(C)=O + [CH]1CC1 | 4.012
- C-H: CC(=O)N[CH]C1CC1 + hydrogen atom ([H]) | 4.012
- C-N: CC([NH])=O + [CH2]C1CC1 | 4.037
- C-N: acetyl radical (C[C]=O) + [NH]CC1CC1 | 4.173
- C-H: [CH2]C(=O)NCC1CC1 + hydrogen atom ([H]) | 4.276
- C-H: CC(=O)NC[C]1CC1 + hydrogen atom ([H]) | 4.623
- N-H: CC(=O)[N]CC1CC1 + hydrogen atom ([H]) | 4.656
- C-H: CC(=O)NCC1[CH]C1 + hydrogen atom ([H]) | 4.722

CC(=O)NCF

- C-C: methyl radical ([CH3]) + O=[C]NCF | 3.862
- C-N: acetyl radical (C[C]=O) + [NH]CF | 4.129
- C-H: [CH2]C(=O)NCF + hydrogen atom ([H]) | 4.268
- C-H: CC(=O)N[CH]F + hydrogen atom ([H]) | 4.292
- C-N: CC([NH])=O + [CH2]F | 4.363
- C-F: [CH2]NC(C)=O + fluorine atom ([F]) | 4.740
- N-H: CC(=O)[N]CF + hydrogen atom ([H]) | 4.748

CC(=O)NCN(C)C

- C-N: [CH2]NC(C)=O + C[N]C | 3.282
- C-N: C[N]CNC(C)=O + methyl radical ([CH3]) | 3.442
- C-C: methyl radical ([CH3]) + CN(C)CN[C]=O | 3.797
- C-N: CC([NH])=O + [CH2]N(C)C | 3.897
- C-H: [CH2]N(C)CNC(C)=O + hydrogen atom ([H]) | 3.984
- C-H: CC(=O)N[CH]N(C)C + hydrogen atom ([H]) | 4.050
- C-N: acetyl radical (C[C]=O) + CN(C)C[NH] | 4.187
- C-H: [CH2]C(=O)NCN(C)C + hydrogen atom ([H]) | 4.267
- N-H: CC(=O)[N]CN(C)C + hydrogen atom ([H]) | 4.648

CC(=O)NC[SiH3]

- C-Si: [CH2]NC(C)=O + [SiH3] | 3.319
- C-H: CC(=O)N[CH][SiH3] + hydrogen atom ([H]) | 3.812
- C-C: methyl radical ([CH3]) + O=[C]NC[SiH3] | 3.832
- C-N: CC([NH])=O + [CH2][SiH3] | 3.894
- Si-H: CC(=O)NC[SiH2] + hydrogen atom ([H]) | 3.999
- C-N: acetyl radical (C[C]=O) + [NH]C[SiH3] | 4.014
- C-H: [CH2]C(=O)NC[SiH3] + hydrogen atom ([H]) | 4.268
- N-H: CC(=O)[N]C[SiH3] + hydrogen atom ([H]) | 4.429

CC(C)CC(=O)NCO

- C-C: isopropyl radical (C[CH]C) + [CH2]C(=O)NCO | 3.685
- C-C: methyl radical ([CH3]) + C[CH]CC(=O)NCO | 3.876
- C-C: [CH2]C(C)C + O=[C]NCO | 3.898
- C-H: CC(C)CC(=O)N[CH]O + hydrogen atom ([H]) | 4.034
- C-O: [CH2]NC(=O)CC(C)C + hydroxyl radical ([OH]) | 4.035
- C-H: CC(C)[CH]C(=O)NCO + hydrogen atom ([H]) | 4.104
- C-H: C[C](C)CC(=O)NCO + hydrogen atom ([H]) | 4.221
- C-N: CC(C)C[C]=O + [NH]CO | 4.247
- C-N: CC(C)CC([NH])=O + [CH2]O | 4.265
- C-H: [CH2]C(C)CC(=O)NCO + hydrogen atom ([H]) | 4.420
- O-H: CC(C)CC(=O)NC[O] + hydrogen atom ([H]) | 4.675
- N-H: CC(C)CC(=O)[N]CO + hydrogen atom ([H]) | 4.722

CC(C)CNC(=O)CN

- C-C: isopropyl radical (C[CH]C) + [CH2]NC(=O)CN | 3.543
- C-C: CC(C)CN[C]=O + [CH2]N | 3.577
- C-N: [CH2]C(=O)NCC(C)C + amino radical ([NH2]) | 3.656
- C-H: CC(C)CNC(=O)[CH]N + hydrogen atom ([H]) | 3.801
- C-C: methyl radical ([CH3]) + C[CH]CNC(=O)CN | 3.880
- C-H: CC(C)[CH]NC(=O)CN + hydrogen atom ([H]) | 4.055
- C-H: C[C](C)CNC(=O)CN + hydrogen atom ([H]) | 4.232
- C-N: CC(C)C[NH] + NC[C]=O | 4.239
- C-N: [CH2]C(C)C + [NH]C(=O)CN | 4.261
- N-H: CC(C)CNC(=O)C[NH] + hydrogen atom ([H]) | 4.318
- C-H: [CH2]C(C)CNC(=O)CN + hydrogen atom ([H]) | 4.411
- N-H: CC(C)C[N]C(=O)CN + hydrogen atom ([H]) | 4.711